## Geometry and vibrations (calculated, isolated molecules, Å, at the energy minimum)

### C=CC[C@@H]1C(=O)NC(=O)[C@H]1Oc1ccccc1, C13H13NO3

Harmonic vibrations (cm^-1): 23, 39, 47, 73, 81, 114, 135, 173, 190, 247, 270, 277, 373, 390, 418, 420, 493, 508, 551, 576, 616, 621, 636, 653, 675, 701, 717, 765, 771, 818, 833, 871, 894, 907, 932, 950, 956, 978, 998, 1018, 1031, 1046, 1064, 1094, 1103, 1121, 1171, 1176, 1192, 1199, 1229, 1259, 1274, 1308, 1320, 1326, 1334, 1349, 1358, 1371, 1380, 1409, 1459, 1487, 1492, 1532, 1640, 1650, 1693, 1807, 1849, 3026, 3048, 3057, 3101, 3140, 3154, 3185, 3193, 3205, 3212, 3222, 3236, 3614
Zero-point energy: 627 kJ/mol
Entropy at 298.15 K (vibrations below 60 cm^-1 counted as 60): 517.3 J/(mol K)
Rotational constants (GHz): 0.828, 0.301, 0.260

30
C=CC[C@@H]1C(=O)NC(=O)[C@H]1Oc1ccccc1
C -2.8912 -0.9627 1.8502
C 2.9796 -0.6699 -0.1115
O -0.8831 0.5264 -0.8574
H -2.9859 -0.9328 2.9264
C 2.2478 2.1987 -0.7544
O 3.3596 2.5146 -1.0903
H 3.1911 -1.9946 1.5140
H 3.0232 -0.0853 -2.1594
C 0.2449 2.2950 0.4287
C 1.4456 0.9932 -1.2120
C 2.6666 -1.7512 0.6015
H -4.2777 -2.3906 -0.8853
C -1.9229 -0.1722 1.2346
H 3.7722 -0.0136 0.2317
N 1.4491 2.9088 0.1289
H 1.7145 3.8051 0.5060
O -0.6406 2.7732 1.0866
H 1.0065 1.2693 -2.1746
H 1.6325 -1.0761 -1.7167
C 2.2862 -0.2714 -1.3773
C -2.6539 -1.0022 -0.9148
H -4.4910 -2.3681 1.5864
C 0.3033 0.9024 -0.2066
H -2.5392 -1.0039 -1.9890
H 1.8834 -2.4271 0.2819
H -1.3093 0.4916 1.8240
H 0.5539 0.1894 0.5863
C -1.8044 -0.2082 -0.1492
C -3.6208 -1.7741 -0.2882
C -3.7400 -1.7638 1.0992

### C=C[C@@H](O/C=C/c1ccccc1)C(C)(C)C, C15H20O

Harmonic vibrations (cm^-1): 24, 34, 51, 73, 85, 113, 159, 183, 208, 220, 248, 262, 272, 290, 318, 347, 363, 400, 407, 411, 413, 461, 515, 520, 560, 628, 660, 667, 705, 759, 811, 830, 853, 880, 903, 924, 944, 953, 956, 959, 965, 984, 989, 1000, 1001, 1017, 1024, 1049, 1051, 1073, 1099, 1169, 1171, 1188, 1202, 1239, 1262, 1270, 1293, 1309, 1314, 1339, 1343, 1356, 1366, 1373, 1400, 1403, 1430, 1462, 1482, 1486, 1494, 1496, 1511, 1512, 1529, 1533, 1623, 1651, 1689, 1692, 3010, 3028, 3031, 3037, 3099, 3103, 3107, 3122, 3124, 3130, 3138, 3167, 3170, 3177, 3187, 3193, 3197, 3205, 3208, 3234
Zero-point energy: 819 kJ/mol
Entropy at 298.15 K (vibrations below 60 cm^-1 counted as 60): 541.2 J/(mol K)
Rotational constants (GHz): 1.286, 0.221, 0.202

36
C=C[C@@H](O/C=C/c1ccccc1)C(C)(C)C
H -2.5775 3.6694 0.1703
C 4.7044 -1.1543 1.6531
C -1.2462 0.5660 -0.5173
H 0.2412 -1.2494 0.6025
H -1.2915 0.2560 0.5332
C 1.1269 0.4429 -0.2810
H -1.2272 -0.4931 -2.4440
C -3.6462 1.2338 -0.3696
C -1.5052 -0.6156 -1.4037
H -1.8762 2.4972 1.2891
H -0.8693 3.2365 0.0392
H -3.9809 0.4681 -1.0674
C 4.7189 -2.5196 1.9227
C 2.4134 -2.6539 1.2377
H -1.2033 2.5674 -2.4166
H 5.5913 -0.5604 1.8247
C -2.2067 2.2457 -2.1428
C 1.1503 -0.6920 0.4309
H 3.5492 0.5265 1.0161
H 3.5592 -4.3258 1.9312
O 0.0552 1.0940 -0.7885
H -2.2390 -2.5745 -1.6616
C -2.2414 1.7268 -0.7072
C -1.8628 2.8504 0.2563
H -2.5321 1.4821 -2.8494
C 2.3871 -1.2852 0.9511
H -3.6867 0.8165 0.6385
H -2.3175 -1.8984 0.0562
H -4.3469 2.0678 -0.4151
C -2.0466 -1.7564 -0.9829
C 3.5645 -3.2658 1.7181
H 1.5205 -3.2426 1.0709
H -2.8792 3.0984 -2.2429
H 2.0340 0.9753 -0.5323
C 3.5506 -0.5419 1.1831
H 5.6156 -2.9918 2.2972

### C=C[C@@H](O/C=C\c1ccccc1)C(C)(C)C, C15H20O

Harmonic vibrations (cm^-1): 13, 26, 51, 73, 80, 106, 181, 186, 217, 230, 254, 264, 287, 302, 318, 347, 360, 394, 405, 411, 444, 500, 528, 565, 596, 627, 656, 705, 745, 753, 793, 809, 830, 857, 923, 929, 933, 952, 955, 957, 964, 989, 992, 1004, 1010, 1016, 1027, 1051, 1054, 1056, 1104, 1109, 1159, 1172, 1204, 1226, 1229, 1264, 1288, 1300, 1318, 1335, 1350, 1362, 1377, 1401, 1402, 1429, 1451, 1452, 1483, 1485, 1494, 1497, 1508, 1514, 1528, 1532, 1620, 1650, 1688, 1704, 2974, 3026, 3029, 3037, 3099, 3103, 3110, 3115, 3123, 3127, 3151, 3153, 3169, 3170, 3180, 3185, 3191, 3205, 3235, 3246
Zero-point energy: 819 kJ/mol
Entropy at 298.15 K (vibrations below 60 cm^-1 counted as 60): 537.0 J/(mol K)
Rotational constants (GHz): 1.057, 0.269, 0.253

36
C=C[C@@H](O/C=C\c1ccccc1)C(C)(C)C
H 1.6507 2.5265 2.9830
H 0.4173 3.7610 2.7491
C 0.5727 -0.9813 -2.2413
C 0.2768 2.1469 1.3317
H 1.1228 -1.1508 -3.1574
H -1.1610 -1.0852 -0.0900
C -1.3476 -1.8393 -0.8376
C 1.0897 3.0782 2.2297
C 2.2681 0.5451 1.2293
H -1.1887 2.3534 -0.2563
O 0.4442 0.4477 -0.3436
C -0.5423 -1.8902 -1.9846
C 1.0255 0.0372 -1.4972
C 2.3161 -0.7838 1.2981
H 1.5929 -1.4021 0.7849
H -1.3000 3.5860 1.0054
H -3.4473 -4.4318 -1.4714
H -2.9896 -2.6957 0.2326
H -1.2305 1.8380 2.8377
H 1.7574 2.0234 -0.2074
H -0.2023 -2.9358 -3.8276
H 1.7911 3.6798 1.6478
C -0.8149 -2.8821 -2.9368
C 1.2383 1.3195 0.4580
C -1.8493 -3.7894 -2.7580
H -1.2340 0.6082 1.5719
C -2.6396 -3.7282 -1.6149
H 1.8922 0.6082 -1.8109
H -0.0065 3.6668 -0.1925
C -0.6086 2.9864 0.4126
H -2.0383 -4.5432 -3.5096
H 3.0884 -1.2789 1.8686
H 0.0156 0.5850 2.8211
H 3.0147 1.1378 1.7438
C -0.5930 1.2337 2.1914
C -2.3811 -2.7511 -0.6596

### COC(=O)[C@@H]1CCC[C@H](S)N1, C7H13NO2S

Harmonic vibrations (cm^-1): 35, 99, 118, 144, 155, 179, 222, 253, 287, 319, 337, 352, 424, 468, 500, 526, 647, 731, 789, 804, 852, 879, 894, 939, 950, 972, 1019, 1065, 1080, 1127, 1160, 1165, 1186, 1189, 1220, 1234, 1264, 1290, 1302, 1331, 1341, 1365, 1381, 1388, 1397, 1468, 1480, 1484, 1489, 1497, 1500, 1508, 1794, 2696, 2899, 2936, 3022, 3043, 3050, 3068, 3087, 3105, 3118, 3151, 3182, 3535
Zero-point energy: 529 kJ/mol
Entropy at 298.15 K (vibrations below 60 cm^-1 counted as 60): 442.1 J/(mol K)
Rotational constants (GHz): 1.866, 0.517, 0.417

24
COC(=O)[C@@H]1CCC[C@H](S)N1
H -0.8502 1.0818 -1.0693
H -3.8962 -0.6936 1.4456
H 0.4992 -2.0291 0.0181
C 1.8888 -0.7776 -0.8278
H 2.5787 -0.6574 0.0231
C -0.0112 -0.1102 0.4929
H 1.2569 0.3496 -2.5176
H 1.8765 1.8646 0.0620
C 1.2189 1.6325 -0.7812
H 1.1305 2.5438 -1.3726
C 1.8504 0.5222 -1.6170
H -0.5487 1.9728 0.4240
H 2.8598 0.7914 -1.9257
C -0.1465 1.2149 -0.2452
S 2.6027 -2.1529 -1.7585
H -3.0581 -0.7914 3.0022
O -1.5833 -1.8211 1.1168
N 0.5418 -1.1101 -0.4040
C -1.3060 -0.6505 1.0598
H -3.8113 0.7479 2.4973
C -3.2936 -0.1431 2.1626
O -2.0883 0.3230 1.5432
H 0.6384 0.0598 1.3715
H 1.6508 -2.1670 -2.7001